Computed positions (bohr), molecules relaxed and distorted. Atoms in the order of the SMILES, hydrogens last

**C/N=C(/N)CC(N)=O**

0.0467 hartree higher:
atom x y z
C1 1.942 -3.332 1.856
N2 -0.641 -2.402 2.017
C3 -1.427 -0.936 0.287
N4 -3.793 0.207 0.561
C5 0.041 -0.048 -1.986
C6 1.802 2.398 -1.601
N7 0.320 4.154 -0.142
O8 3.662 2.649 -2.347
H9 2.378 -4.356 3.580
H10 3.319 -1.808 1.645
H11 2.180 -4.630 0.270
H12 -4.797 -0.587 1.976
H13 -4.796 0.354 -1.051
H14 1.385 -1.468 -2.607
H15 -1.247 0.340 -3.552
H16 1.269 5.732 0.304
H17 -1.346 3.768 0.690

Relaxed:
atom x y z
C1 1.942 -3.332 1.856
N2 -0.641 -2.402 2.017
C3 -1.427 -0.936 0.287
N4 -3.793 0.207 0.561
C5 0.041 -0.048 -1.986
C6 1.548 2.365 -1.501
N7 0.320 4.154 -0.142
O8 3.662 2.649 -2.347
H9 2.378 -4.356 3.580
H10 3.319 -1.808 1.645
H11 2.180 -4.630 0.270
H12 -4.797 -0.587 1.976
H13 -4.796 0.354 -1.051
H14 1.385 -1.468 -2.607
H15 -1.247 0.340 -3.552
H16 1.269 5.732 0.304
H17 -1.346 3.768 0.690

**CC(C)[C@H](O)/C=C/P(C)C**

0.3385 hartree higher:
atom x y z
C1 -3.319 -1.921 -3.183
C2 -2.869 1.178 -3.571
C3 -4.652 2.327 -4.284
C4 -1.311 2.350 -1.378
O5 -1.277 4.637 -2.132
C6 1.090 0.966 -0.591
C7 1.508 -0.097 1.841
P8 4.648 -1.421 1.966
C9 3.668 -4.512 3.140
C10 4.982 -0.073 5.447
H11 -4.380 -2.483 -1.270
H12 -3.745 -2.663 -4.932
H13 -1.211 -2.953 -2.880
H14 -1.288 1.548 -5.325
H15 -6.218 1.433 -5.761
H16 -5.211 4.447 -4.317
H17 -6.413 2.145 -2.571
H18 -2.809 1.781 0.420
H19 -0.506 5.484 -0.199
H20 2.672 0.973 -2.153
H21 0.008 -0.261 3.249
H22 5.245 -5.635 3.856
H23 3.442 -5.405 1.458
H24 2.347 -4.618 4.880
H25 3.612 -0.561 6.767
H26 6.773 -1.081 6.024
H27 5.695 1.977 5.417

Relaxed:
atom x y z
C1 -3.074 -1.735 -3.233
C2 -2.681 1.098 -3.565
C3 -5.169 2.403 -4.187
C4 -1.501 2.246 -1.199
O5 -1.207 4.889 -1.668
C6 1.015 1.115 -0.574
C7 1.571 -0.011 1.618
P8 4.662 -1.349 2.258
C9 3.678 -4.551 3.188
C10 5.177 -0.037 5.436
H11 -4.342 -2.109 -1.648
H12 -3.932 -2.539 -4.924
H13 -1.305 -2.724 -2.875
H14 -1.351 1.422 -5.114
H15 -5.993 1.601 -5.896
H16 -4.909 4.421 -4.466
H17 -6.520 2.133 -2.650
H18 -2.796 1.951 0.395
H19 -0.304 5.599 -0.264
H20 2.457 1.286 -2.028
H21 0.106 -0.164 3.059
H22 5.297 -5.554 3.973
H23 3.028 -5.581 1.530
H24 2.167 -4.516 4.594
H25 3.554 -0.346 6.668
H26 6.831 -0.933 6.275
H27 5.544 1.983 5.299

**C=C[C@H](OC(C)=O)S/C=C\B(O)O**

0.1781 hartree higher:
atom x y z
C1 -2.362 -1.017 -5.347
C2 -1.933 0.789 -3.955
C3 -1.541 0.748 -0.801
O4 -3.194 2.408 -0.156
C5 -4.054 2.242 2.552
C6 -5.631 4.538 3.498
O7 -3.502 0.436 3.857
S8 1.685 1.264 0.107
C9 2.175 -1.532 1.943
C10 4.187 -2.861 1.869
B11 6.636 -2.595 0.193
O12 8.382 -4.554 0.635
O13 6.446 -1.512 -1.777
H14 -3.008 -3.027 -4.570
H15 -2.704 -0.877 -7.493
H16 -1.142 2.826 -4.483
H17 -2.161 -1.361 -0.518
H18 -4.296 5.938 3.950
H19 -6.420 3.556 5.093
H20 -7.075 4.917 1.735
H21 0.412 -1.893 3.449
H22 4.086 -4.421 3.125
H23 10.003 -4.251 -0.596
H24 5.156 -0.473 -2.109

Relaxed:
atom x y z
C1 -2.490 -1.095 -5.294
C2 -1.823 0.835 -3.827
C3 -1.668 0.625 -1.026
O4 -3.296 2.524 -0.001
C5 -3.998 2.186 2.435
C6 -5.560 4.358 3.345
O7 -3.398 0.370 3.663
S8 1.580 1.133 0.026
C9 2.039 -1.540 1.962
C10 4.166 -2.914 1.968
B11 6.494 -2.725 0.152
O12 8.532 -4.185 0.753
O13 6.605 -1.290 -1.980
H14 -2.978 -2.914 -4.497
H15 -2.552 -0.908 -7.325
H16 -1.336 2.655 -4.625
H17 -2.242 -1.230 -0.358
H18 -4.316 5.962 3.686
H19 -6.498 3.839 5.091
H20 -6.927 4.913 1.917
H21 0.490 -1.883 3.255
H22 4.247 -4.380 3.400
H23 9.860 -3.991 -0.464
H24 5.075 -0.345 -2.256

**CC(=O)N[C@@H]1C=C[C@@H](C#N)C=C1**

0.0517 hartree higher:
atom x y z
C1 -5.031 -4.982 -0.012
C2 -4.207 -2.369 0.409
O3 -5.501 -0.848 1.654
N4 -2.066 -1.653 -0.727
C5 -1.009 0.933 0.095
C6 0.492 1.809 -2.364
C7 3.065 2.420 -2.266
C8 4.460 2.234 -0.019
C9 5.593 4.789 0.463
N10 6.633 6.749 0.912
C11 3.040 1.291 2.311
C12 0.640 0.710 2.189
H13 -7.161 -5.065 -0.577
H14 -4.021 -5.947 -1.407
H15 -5.007 -6.090 1.677
H16 -0.899 -3.055 -1.525
H17 -2.497 2.064 0.224
H18 -0.500 1.774 -4.167
H19 3.892 3.055 -3.964
H20 6.103 0.996 -0.376
H21 4.099 1.225 4.098
H22 -0.295 0.006 3.938

Relaxed:
atom x y z
C1 -5.093 -5.011 -0.071
C2 -4.290 -2.321 0.408
O3 -5.544 -0.869 1.677
N4 -2.060 -1.615 -0.679
C5 -0.932 0.839 -0.134
C6 0.503 1.739 -2.397
C7 2.938 2.367 -2.357
C8 4.539 2.235 -0.008
C9 5.691 4.716 0.501
N10 6.604 6.661 0.902
C11 3.106 1.327 2.274
C12 0.667 0.716 2.203
H13 -7.075 -5.017 -0.604
H14 -3.982 -5.934 -1.534
H15 -4.906 -6.068 1.684
H16 -0.952 -2.952 -1.447
H17 -2.535 2.087 0.223
H18 -0.548 1.862 -4.148
H19 3.865 3.023 -4.057
H20 6.125 0.951 -0.357
H21 4.159 1.194 4.022
H22 -0.279 0.066 3.897

**C#C[C@H](Cl)CCc1ccncc1**

0.4157 hartree higher:
atom x y z
C1 0.869 -7.792 0.480
C2 1.503 -5.982 0.284
C3 1.409 -2.988 0.960
Cl4 4.058 -2.657 3.072
C5 -1.199 -1.805 1.703
C6 -0.947 1.000 2.547
C7 -0.907 2.310 0.237
C8 1.604 3.654 -0.418
C9 1.656 4.419 -2.730
N10 0.345 4.668 -4.449
C11 -1.992 3.696 -3.810
C12 -2.474 2.786 -1.265
H13 1.232 -9.999 -0.274
H14 1.925 -1.919 -0.803
H15 -1.648 -3.308 3.897
H16 -2.561 -2.683 0.710
H17 -2.767 1.463 3.514
H18 0.408 1.291 3.734
H19 3.293 3.459 0.798
H20 3.558 5.584 -3.080
H21 -3.617 3.953 -5.091
H22 -4.622 1.754 -1.450

Relaxed:
atom x y z
C1 1.182 -7.962 0.091
C2 1.345 -5.731 0.520
C3 1.446 -3.035 1.036
Cl4 4.082 -2.376 3.095
C5 -1.004 -2.080 2.209
C6 -1.045 0.778 2.645
C7 -0.651 2.233 0.240
C8 1.639 3.402 -0.313
C9 1.924 4.652 -2.608
N10 0.117 4.812 -4.357
C11 -2.080 3.688 -3.818
C12 -2.547 2.397 -1.580
H13 1.066 -9.927 -0.293
H14 1.863 -2.007 -0.695
H15 -1.316 -3.076 3.985
H16 -2.524 -2.611 0.920
H17 -2.869 1.276 3.464
H18 0.406 1.286 4.013
H19 3.187 3.334 1.019
H20 3.694 5.572 -3.061
H21 -3.537 3.835 -5.245
H22 -4.377 1.538 -1.265

**CSCC(=O)[C@H](O)c1ccc([N+](=O)[O-])cc1**

Relaxed:
atom x y z
C1 -8.467 -1.063 0.588
S2 -5.807 -2.505 -0.975
C3 -3.810 0.247 -1.341
C4 -2.966 1.137 1.216
O5 -3.968 2.911 2.271
C6 -0.862 -0.304 2.595
O7 -0.536 0.734 5.003
C8 1.550 -0.198 1.066
C9 2.209 -2.190 -0.523
C10 4.381 -2.071 -1.991
C11 5.873 0.073 -1.825
N12 8.175 0.222 -3.368
O13 8.659 -1.574 -4.738
O14 9.461 2.129 -3.189
C15 5.278 2.079 -0.245
C16 3.099 1.928 1.205
H17 -7.927 -0.251 2.396
H18 -9.305 0.381 -0.607
H19 -9.834 -2.566 0.902
H20 -4.832 1.754 -2.294
H21 -2.214 -0.358 -2.489
H22 -1.472 -2.275 2.732
H23 -1.770 2.078 5.136
H24 1.028 -3.861 -0.600
H25 4.932 -3.596 -3.226
H26 6.511 3.701 -0.168
H27 2.605 3.446 2.477

0.0799 hartree higher:
atom x y z
C1 -8.433 -0.909 0.520
S2 -5.700 -2.523 -1.191
C3 -3.770 0.247 -1.366
C4 -2.816 1.090 1.128
O5 -3.923 2.986 2.275
C6 -0.946 -0.368 2.654
O7 -0.564 0.759 5.026
C8 1.546 -0.286 1.099
C9 2.243 -2.306 -0.606
C10 4.449 -1.984 -1.923
C11 6.035 0.110 -1.834
N12 8.235 0.356 -3.395
O13 8.688 -1.606 -4.736
O14 9.556 2.107 -3.299
C15 5.299 2.089 -0.171
C16 2.889 1.869 1.182
H17 -7.742 -0.156 2.353
H18 -9.273 0.355 -0.653
H19 -9.934 -2.735 0.979
H20 -4.888 1.627 -2.243
H21 -2.217 -0.242 -2.545
H22 -1.633 -2.179 2.909
H23 -1.899 2.028 5.144
H24 1.091 -3.855 -0.715
H25 4.894 -3.748 -3.214
H26 6.439 3.745 -0.187
H27 2.680 3.429 2.449